**Reaction enthalpies from bond strengths, calculated (gas phase, 298.15 K, bond dissociation enthalpies in kJ/mol, machine-learned potential, ±2 kJ/mol)**

COCC(N)CN(C)C + hydrogen peroxide (OO) -> hydroxylamine (NO) + COCC(O)CN(C)C
Broken: N-C in COCC(N)CN(C)C 367, O-O in hydrogen peroxide (OO) 210
Formed: N-O in hydroxylamine (NO) 266, C-O in COCC(O)CN(C)C 409
ΔH = 577 - 675 = -98 kJ/mol

C=Cc1cc(N)no1 + hydrogen bromide (Br) -> C=Cc1cc(Br)no1 + ammonia (N)
Broken: C-N in C=Cc1cc(N)no1 460, Br-H in hydrogen bromide (Br) 365
Formed: C-Br in C=Cc1cc(Br)no1 348, N-H in ammonia (N) 449
ΔH = 825 - 797 = 28 kJ/mol